## Conformers (computed, gas phase, atoms numbered as in the SMILES, hydrogens last, ±0.1 kcal/mol)

### CO/C=N/O

| conformer | shape | energy above the lowest (kcal/mol) |
| --- | --- | --- |
| 1 | C1-O2-C3-N4 0°; C3-N4-O5-H10 -180° | 0.00 |
| 2 | C1-O2-C3-N4 -180°; C3-N4-O5-H10 -179° | 4.81 |

### CO/C=N\O

| conformer | shape | energy above the lowest (kcal/mol) |
| --- | --- | --- |
| 1 | C1-O2-C3-N4 -179°; C3-N4-O5-H10 -180° | 0.00 |
| 2 | C1-O2-C3-N4 180°; C3-N4-O5-H10 0° | 1.05 |
| 3 | C1-O2-C3-N4 0°; C3-N4-O5-H10 179° | 1.17 |

### N#CCC(=N)OCC=O

| conformer | shape | energy above the lowest (kcal/mol) |
| --- | --- | --- |
| 1 | C2-C3-C4-N5 -121°; C3-C4-O6-C7 173°; C4-O6-C7-C8 -75°; O6-C7-C8-O9 -2° | 0.00 |
| 2 | C2-C3-C4-N5 -115°; C3-C4-O6-C7 -178°; C4-O6-C7-C8 68°; O6-C7-C8-O9 -175° | 0.47 |
| 3 | C2-C3-C4-N5 119°; C3-C4-O6-C7 177°; C4-O6-C7-C8 71°; O6-C7-C8-O9 -176° | 0.60 |
| 4 | C2-C3-C4-N5 117°; C3-C4-O6-C7 178°; C4-O6-C7-C8 -177°; O6-C7-C8-O9 -174° | 1.25 |
| 5 | C2-C3-C4-N5 76°; C3-C4-O6-C7 178°; C4-O6-C7-C8 178°; O6-C7-C8-O9 -2° | 2.38 |

### C=C/C=C(/Br)C(=O)Cc1ccccc1

| conformer | shape | energy above the lowest (kcal/mol) |
| --- | --- | --- |
| 1 | C1-C2-C3-C4 -179°; C3-C4-C6-O7 -37°; C4-C6-C8-C9 -66°; C6-C8-C9-C10 114° | 0.00 |
| 2 | C1-C2-C3-C4 -179°; C3-C4-C6-O7 -34°; C4-C6-C8-C9 -66°; C6-C8-C9-C10 -60° | 0.00 |
| 3 | C1-C2-C3-C4 -180°; C3-C4-C6-O7 20°; C4-C6-C8-C9 -92°; C6-C8-C9-C10 -53° | 0.65 |
| 4 | C1-C2-C3-C4 179°; C3-C4-C6-O7 23°; C4-C6-C8-C9 172°; C6-C8-C9-C10 -85° | 1.06 |